Relaxed molecules, computed positions (Å). Atoms in the order of the SMILES, hydrogens last

| atom | x (Å) | y (Å) | z (Å) |
| --- | --- | --- | --- |
| C1 | 2.867 | -0.120 | 1.322 |
| C2 | 1.894 | -0.267 | 0.177 |
| O3 | 1.936 | -1.234 | -0.555 |
| C4 | 0.904 | 0.868 | -0.022 |
| C5 | -0.177 | 0.843 | 1.073 |
| C6 | -1.150 | -0.314 | 0.871 |
| C7 | -1.835 | -0.224 | -0.492 |
| N8 | -2.804 | -1.285 | -0.750 |
| C9 | -0.790 | -0.229 | -1.597 |
| C10 | 0.260 | 0.864 | -1.409 |
| H11 | 3.374 | -1.063 | 1.499 |
| H12 | 3.605 | 0.638 | 1.053 |
| H13 | 2.374 | 0.220 | 2.231 |
| H14 | 1.480 | 1.791 | 0.103 |
| H15 | -0.729 | 1.785 | 1.022 |
| H16 | 0.276 | 0.800 | 2.064 |
| H17 | -0.619 | -1.270 | 0.931 |
| H18 | -1.901 | -0.311 | 1.663 |
| H19 | -2.382 | 0.725 | -0.532 |
| H20 | -2.331 | -2.181 | -0.758 |
| H21 | -3.488 | -1.327 | -0.004 |
| H22 | -0.297 | -1.202 | -1.605 |
| H23 | -1.289 | -0.105 | -2.558 |
| H24 | -0.211 | 1.840 | -1.558 |
| H25 | 1.033 | 0.761 | -2.171 |

SMILES: CC(=O)[C@@H]1CC[C@H](N)CC1

| atom | x (Å) | y (Å) | z (Å) |
| --- | --- | --- | --- |
| N1 | 1.572 | 0.789 | 2.707 |
| C2 | 1.255 | 0.252 | 1.733 |
| C3 | 0.839 | -0.413 | 0.503 |
| C4 | -0.642 | -0.724 | 0.370 |
| C5 | -0.795 | 0.066 | -0.704 |
| S6 | -2.071 | 0.505 | -1.794 |
| C7 | 0.642 | 0.534 | -0.733 |
| H8 | 1.507 | -1.251 | 0.305 |
| H9 | -1.297 | -1.361 | 0.944 |
| H10 | -3.022 | -0.235 | -1.211 |
| H11 | 0.793 | 1.587 | -0.510 |
| H12 | 1.218 | 0.249 | -1.611 |

SMILES: N#C[C@H]1C=C(S)C1

| atom | x (Å) | y (Å) | z (Å) |
| --- | --- | --- | --- |
| C1 | -3.387 | 3.292 | 0.136 |
| C2 | -2.948 | 2.076 | -0.230 |
| C3 | -1.594 | 1.631 | 0.086 |
| C4 | -1.000 | 0.542 | -0.429 |
| C5 | 0.355 | 0.073 | -0.150 |
| C6 | 1.223 | 0.708 | 0.753 |
| C7 | 2.496 | 0.227 | 0.980 |
| C8 | 2.948 | -0.915 | 0.308 |
| O9 | 4.214 | -1.307 | 0.604 |
| C10 | 4.692 | -2.467 | -0.046 |
| C11 | 2.109 | -1.562 | -0.591 |
| C12 | 0.826 | -1.061 | -0.807 |
| S13 | -4.027 | 1.036 | -1.179 |
| C14 | -4.281 | -0.314 | -0.005 |
| H15 | -2.728 | 3.976 | 0.656 |
| H16 | -4.390 | 3.618 | -0.093 |
| H17 | -1.059 | 2.268 | 0.782 |
| H18 | -1.568 | -0.052 | -1.140 |
| H19 | 0.898 | 1.590 | 1.288 |
| H20 | 3.163 | 0.715 | 1.675 |
| H21 | 4.082 | -3.338 | 0.202 |
| H22 | 5.703 | -2.619 | 0.317 |
| H23 | 4.710 | -2.334 | -1.129 |
| H24 | 2.431 | -2.443 | -1.124 |
| H25 | 0.177 | -1.567 | -1.510 |
| H26 | -4.942 | -1.027 | -0.494 |
| H27 | -3.344 | -0.803 | 0.242 |
| H28 | -4.757 | 0.057 | 0.899 |

SMILES: C=C(/C=C/c1ccc(OC)cc1)SC

| atom | x (Å) | y (Å) | z (Å) |
| --- | --- | --- | --- |
| N1 | 1.864 | 0.742 | 2.625 |
| C2 | 1.288 | 0.628 | 1.426 |
| O3 | 0.590 | 1.476 | 0.891 |
| C4 | 1.605 | -0.706 | 0.729 |
| O5 | 2.420 | -1.455 | 1.210 |
| C6 | 0.844 | -0.960 | -0.538 |
| C7 | -0.642 | -1.050 | -0.226 |
| O8 | -1.010 | -1.350 | 0.889 |
| C9 | -1.604 | -0.712 | -1.330 |
| C10 | -1.916 | 0.792 | -1.312 |
| O11 | -0.786 | 1.587 | -1.600 |
| H12 | 1.724 | 1.572 | 3.170 |
| H13 | 2.434 | -0.014 | 2.962 |
| H14 | 1.012 | -0.160 | -1.260 |
| H15 | 1.175 | -1.904 | -0.971 |
| H16 | -2.525 | -1.268 | -1.164 |
| H17 | -1.182 | -0.972 | -2.301 |
| H18 | -2.347 | 1.054 | -0.343 |
| H19 | -2.658 | 0.999 | -2.080 |
| H20 | -0.290 | 1.701 | -0.779 |

SMILES: NC(=O)C(=O)CC(=O)CCO

| atom | x (Å) | y (Å) | z (Å) |
| --- | --- | --- | --- |
| C1 | -1.800 | 1.525 | -1.542 |
| C2 | -1.025 | 0.228 | -1.740 |
| C3 | -0.874 | -0.582 | -0.464 |
| C4 | -0.130 | -1.913 | -0.629 |
| C5 | 0.413 | -2.271 | 0.774 |
| C6 | 0.145 | -1.032 | 1.653 |
| C7 | -0.115 | 0.093 | 0.670 |
| O8 | 1.172 | 0.534 | 0.110 |
| S9 | 1.766 | 1.897 | 0.566 |
| O10 | 2.922 | 2.095 | -0.223 |
| O11 | 0.743 | 2.865 | 0.679 |
| O12 | 2.221 | 1.604 | 2.054 |
| H13 | -1.276 | 2.201 | -0.868 |
| H14 | -2.788 | 1.329 | -1.125 |
| H15 | -1.936 | 2.046 | -2.489 |
| H16 | -0.033 | 0.442 | -2.141 |
| H17 | -1.532 | -0.396 | -2.480 |
| H18 | -1.871 | -0.782 | -0.053 |
| H19 | -0.780 | -2.685 | -1.036 |
| H20 | 0.692 | -1.775 | -1.331 |
| H21 | 1.478 | -2.490 | 0.728 |
| H22 | -0.076 | -3.151 | 1.186 |
| H23 | -0.761 | -1.167 | 2.245 |
| H24 | 0.953 | -0.797 | 2.341 |
| H25 | -0.613 | 0.963 | 1.090 |
| H26 | 3.105 | 1.219 | 2.025 |

SMILES: CC[C@H]1CCC[C@H]1OS(=O)(=O)O

| atom | x (Å) | y (Å) | z (Å) |
| --- | --- | --- | --- |
| O1 | -1.268 | 1.818 | 0.481 |
| C2 | -0.324 | 2.121 | -0.553 |
| C3 | 0.971 | 1.396 | -0.247 |
| C4 | 0.971 | -0.104 | -0.536 |
| C5 | -0.173 | -0.865 | 0.117 |
| O6 | -0.289 | -0.590 | 1.504 |
| C7 | -0.022 | -2.373 | -0.003 |
| O8 | -0.960 | -3.029 | 0.746 |
| F9 | 1.251 | -2.736 | 0.417 |
| H10 | -2.082 | 2.295 | 0.312 |
| H11 | -0.720 | 1.811 | -1.525 |
| H12 | -0.150 | 3.198 | -0.581 |
| H13 | 1.763 | 1.862 | -0.835 |
| H14 | 1.215 | 1.571 | 0.802 |
| H15 | 0.916 | -0.270 | -1.616 |
| H16 | 1.913 | -0.528 | -0.191 |
| H17 | -1.116 | -0.615 | -0.380 |
| H18 | -0.733 | 0.262 | 1.567 |
| H19 | -0.111 | -2.708 | -1.035 |
| H20 | -1.053 | -2.515 | 1.559 |

SMILES: OCCC[C@H](O)[C@H](O)F

| atom | x (Å) | y (Å) | z (Å) |
| --- | --- | --- | --- |
| Br1 | 2.224 | -1.308 | 1.657 |
| N2 | -0.073 | -0.781 | 1.206 |
| C3 | -0.073 | 0.588 | 1.223 |
| C4 | -0.117 | 1.356 | 0.102 |
| N5 | -0.196 | 0.750 | -1.116 |
| C6 | -0.315 | -0.606 | -1.181 |
| C7 | -0.267 | -1.332 | -0.034 |
| H8 | 0.004 | 1.052 | 2.195 |
| H9 | -0.118 | 2.433 | 0.121 |
| H10 | -0.253 | 1.302 | -1.952 |
| H11 | -0.469 | -1.045 | -2.154 |
| H12 | -0.346 | -2.409 | -0.067 |

SMILES: BrN1C=CNC=C1

| atom | x (Å) | y (Å) | z (Å) |
| --- | --- | --- | --- |
| C1 | 1.957 | -2.270 | -1.367 |
| C2 | 0.765 | -1.762 | -0.999 |
| C3 | -0.105 | -1.044 | -1.996 |
| B4 | 0.329 | -1.956 | 0.473 |
| C5 | -1.081 | -1.574 | 1.048 |
| C6 | -0.967 | -0.323 | 1.952 |
| C7 | -0.525 | 0.876 | 1.157 |
| C8 | 0.830 | 1.157 | 0.985 |
| C9 | 1.243 | 2.209 | 0.175 |
| C10 | 0.301 | 3.003 | -0.471 |
| C11 | -1.054 | 2.738 | -0.299 |
| C12 | -1.460 | 1.680 | 0.506 |
| H13 | 2.325 | -2.207 | -2.385 |
| H14 | 2.591 | -2.768 | -0.644 |
| H15 | -0.289 | -0.018 | -1.669 |
| H16 | -1.079 | -1.527 | -2.088 |
| H17 | 0.357 | -1.011 | -2.982 |
| H18 | 1.143 | -2.407 | 1.230 |
| H19 | -1.819 | -1.370 | 0.268 |
| H20 | -1.463 | -2.399 | 1.658 |
| H21 | -1.930 | -0.119 | 2.420 |
| H22 | -0.251 | -0.516 | 2.753 |
| H23 | 1.569 | 0.543 | 1.486 |
| H24 | 2.298 | 2.412 | 0.051 |
| H25 | 0.620 | 3.823 | -1.099 |
| H26 | -1.792 | 3.354 | -0.793 |
| H27 | -2.516 | 1.474 | 0.633 |

SMILES: C=C(C)BCCc1ccccc1